Calculated reaction energies (isolated molecules, 298.15 K, ±0.6 kcal/mol)

| reaction | reaction enthalpy (kcal/mol) | Gibbs energy of reaction (kcal/mol) |
| --- | --- | --- |
| OCc1ccnc(F)c1 + O[N+](=O)[O-] = O=[N+]([O-])c1cc(CO)cc(F)n1 + O | -27.7 | -26.4 |
| OCc1ccnc(F)c1 + ClCl = OCc1cc(F)nc(Cl)c1 + Cl | -29.9 | -29.5 |
| OCc1ccnc(F)c1 + C = CO + Cc1ccnc(F)c1 | 3.8 | 1.4 |
| OCc1ccnc(F)c1 = O=Cc1ccnc(F)c1 + [H][H] | 16.6 | 8.2 |
| OCc1ccnc(S)c1 + ClCl = OC(Cl)c1ccnc(S)c1 + Cl | -32.1 | -31.1 |
| OCc1ccnc(S)c1 + C = CO + Cc1ccnc(S)c1 | 4.0 | 1.6 |
| OCc1ccnc(S)c1 + O[N+](=O)[O-] = O=[N+]([O-])c1cc(CO)cc(S)n1 + O | -28.6 | -27.3 |
| OCc1ccnc(S)c1 + ClCl = OCc1ccnc(S)c1Cl + Cl | -29.0 | -28.1 |
| Oc1ccnc(Br)c1 + O[N+](=O)[O-] = O=[N+]([O-])c1c(O)ccnc1Br + O | -23.9 | -22.0 |
| Oc1ccnc(Br)c1 + ClCl = Oc1cc(Br)ncc1Cl + Cl | -29.0 | -28.4 |
| Oc1ccnc(Br)c1 + O[N+](=O)[O-] = O=[N+]([O-])c1cnc(Br)cc1O + O | -30.7 | -28.8 |
| Oc1ccnc(Br)c1 + Cl = Oc1ccnc(Cl)c1 + Br | 0.6 | 0.6 |